Calculated conformers of CN(C)c1cccnc1C(N)=O (gas phase, atoms numbered as in the SMILES, hydrogens last, ±0.4 kJ/mol):

conformer,shape,energy above the lowest (kJ/mol)
1,C1-N2-C4-C5 -139°; N8-C9-C10-N11 23°; C9-C10-N11-H22 -166°,0.00
2,C1-N2-C4-C5 -61°; N8-C9-C10-N11 -31°; C9-C10-N11-H22 165°,6.06
3,C1-N2-C4-C5 14°; N8-C9-C10-N11 -133°; C9-C10-N11-H22 -173°,16.31